Bond dissociation enthalpies, computed (isolated molecules, 298.15 K, ±1.9 kJ/mol)

**NC(=O)c1cnn[nH]1**

bond  radicals formed                            bond dissociation enthalpy (kJ/mol)
C-N   amino radical ([NH2]) + O=[C]c1cnn[nH]1    426.0
N-H   NC(=O)C1=CN=N[N]1 + hydrogen atom ([H])    449.2
C-C   N[C]=O + [c]1cnn[nH]1                      461.4
N-H   [NH]C(=O)c1cnn[nH]1 + hydrogen atom ([H])  472.1
C-H   NC(=O)c1[c]nn[nH]1 + hydrogen atom ([H])   497.8

**CC#CCSSCC**

bond  radicals formed                        bond dissociation enthalpy (kJ/mol)
C-S   [CH2]C#CC + CCS[S]                     194.7
C-S   CC#CCS[S] + ethyl radical ([CH2]C)     248.4
S-S   CC#CC[S] + CC[S]                       281.1
C-H   CC#C[CH]SSCC + hydrogen atom ([H])     354.9
C-C   [CH2]SSCC#CC + methyl radical ([CH3])  356.5
C-H   [CH2]C#CCSSCC + hydrogen atom ([H])    378.4
C-H   CC#CCSS[CH]C + hydrogen atom ([H])     395.7
C-H   [CH2]CSSCC#CC + hydrogen atom ([H])    421.2
C-C   [C]#CC + [CH2]SSCC                     492.4
C-C   methyl radical ([CH3]) + [C]#CCSSCC    525.8

**C=Cc1nc(N)cs1**

bond  radicals formed                         bond dissociation enthalpy (kJ/mol)
N-H   C=Cc1nc([NH])cs1 + hydrogen atom ([H])  369.7
C-H   C=[C]c1nc(N)cs1 + hydrogen atom ([H])   428.9
C-N   C=Cc1n[c]cs1 + amino radical ([NH2])    448.5
C-H   [CH]=Cc1nc(N)cs1 + hydrogen atom ([H])  467.1
C-H   C=Cc1nc(N)[c]s1 + hydrogen atom ([H])   475.2
C-C   vinyl radical ([CH]=C) + Nc1cs[c]n1     491.7

**CC=CC(=O)C[N+](=O)[O-]**

bond  radicals formed                                    bond dissociation enthalpy (kJ/mol)
C-N   [CH2]C(=O)C=CC + O=[N+][O-]                        214.4
C-C   CC=C[C]=O + [CH2][N+](=O)[O-]                      332.1
C-H   [CH2]C=CC(=O)C[N+](=O)[O-] + hydrogen atom ([H])   352.7
C-H   CC=CC(=O)[CH][N+](=O)[O-] + hydrogen atom ([H])    401.0
C-C   [CH]=CC + O=[C]C[N+](=O)[O-]                       413.9
C-C   methyl radical ([CH3]) + [CH]=CC(=O)C[N+](=O)[O-]  430.3
C-H   C[C]=CC(=O)C[N+](=O)[O-] + hydrogen atom ([H])     449.2
C-H   CC=[C]C(=O)C[N+](=O)[O-] + hydrogen atom ([H])     454.6

**C#CCCS(C)=O**

bond  radicals formed                        bond dissociation enthalpy (kJ/mol)
C-S   C#CCC[S]=O + methyl radical ([CH3])    228.0
C-S   C#CC[CH2] + C[S]=O                     228.0
C-C   C#C[CH2] + [CH2]S(C)=O                 327.4
C-H   C#C[CH]CS(C)=O + hydrogen atom ([H])   366.5
C-H   C#CC[CH]S(C)=O + hydrogen atom ([H])   416.2
C-H   C#CCCS([CH2])=O + hydrogen atom ([H])  424.2
C-C   [C]#C + [CH2]CS(C)=O                   514.7
C-H   [C]#CCCS(C)=O + hydrogen atom ([H])    558.6

**C#CCNC(=O)CS**

bond  radicals formed                            bond dissociation enthalpy (kJ/mol)
C-S   C#CCNC([CH2])=O + sulfanyl radical ([SH])  298.9
C-C   C#CCN[C]=O + [CH2]S                        343.6
C-H   C#C[CH]NC(=O)CS + hydrogen atom ([H])      343.7
C-N   C#C[CH2] + [NH]C(=O)CS                     351.8
S-H   C#CCNC(=O)C[S] + hydrogen atom ([H])       363.8
C-H   C#CCNC(=O)[CH]S + hydrogen atom ([H])      378.1
C-N   C#CC[NH] + O=[C]CS                         409.3
N-H   C#CC[N]C(=O)CS + hydrogen atom ([H])       457.9
C-C   [C]#C + [CH2]NC(=O)CS                      484.9
C-H   [C]#CCNC(=O)CS + hydrogen atom ([H])       559.1